**Effects of one substituent, computed (isolated molecules, 298.15 K, machine-learned potential, ±3 kJ/mol)**

Bond dissociation enthalpy:

substituent: molecule, product, bond dissociation enthalpy (kJ/mol)
trifluoromethyl: C#Cc1cc2cccc(C(F)(F)F)c2[nH]1, C#Cc1cc2cc[c]c(C(F)(F)F)c2[nH]1 + [H], 477.7
methoxycarbonyl: C#Cc1cc2cccc(C(=O)OC)c2[nH]1, C#Cc1cc2cc[c]c(C(=O)OC)c2[nH]1 + [H], 477.2
acetoxy: C#Cc1cc2cccc(OC(C)=O)c2[nH]1, C#Cc1cc2cc[c]c(OC(C)=O)c2[nH]1 + [H], 475.7
formyl: C#Cc1cc2cccc(C=O)c2[nH]1, C#Cc1cc2cc[c]c(C=O)c2[nH]1 + [H], 475.9
aminomethyl: C#Cc1cc2cccc(CN)c2[nH]1, C#Cc1cc2cc[c]c(CN)c2[nH]1 + [H], 472.6

2-thienyl: Nc1ccc(-c2cc(-c3cccs3)no2)cc1, Nc1ccc(-c2[c]c(-c3cccs3)no2)cc1 + [H], 505.5
mercapto: Nc1ccc(-c2cc(S)no2)cc1, Nc1ccc(-c2[c]c(S)no2)cc1 + [H], 507.8
phenyl: Nc1ccc(-c2cc(-c3ccccc3)no2)cc1, Nc1ccc(-c2[c]c(-c3ccccc3)no2)cc1 + [H], 503.2
nitro: Nc1ccc(-c2cc([N+](=O)[O-])no2)cc1, Nc1ccc(-c2[c]c([N+](=O)[O-])no2)cc1 + [H], 515.7
H: Nc1ccc(-c2ccno2)cc1, Nc1ccc(-c2[c]cno2)cc1 + [H], 506.2

Deprotonation enthalpy:

substituent: molecule, product, deprotonation enthalpy (kJ/mol)
mercapto: Nc1ccc2nc(S)[nH]c2c1, Nc1ccc2nc(S)[n-]c2c1, 1409.1
chloro: Nc1ccc2nc(Cl)[nH]c2c1, Nc1ccc2nc(Cl)[n-]c2c1, 1398.4
methyl: Cc1nc2ccc(N)cc2[nH]1, Cc1nc2ccc(N)cc2[n-]1, 1440.6
trifluoromethyl: Nc1ccc2nc(C(F)(F)F)[nH]c2c1, Nc1ccc2nc(C(F)(F)F)[n-]c2c1, 1386.9
acetamido: CC(=O)Nc1nc2ccc(N)cc2[nH]1, CC(=O)Nc1nc2ccc(N)cc2[n-]1, 1411.0